**Conformers, computed (isolated molecules, atoms numbered as in the SMILES, hydrogens last, ±0.4 kJ/mol)**

**CS[C@H]1CC[C@]2(Nc3cnncn3)CCNC[C@H]2C1**

{"conformer": "1", "shape": "C1-S2-C3-C4 66°; C5-C6-N7-C8 -60°; C6-N7-C8-C9 178°; S2 on C3 equatorial; N7 on C6 axial; C14 on C6 equatorial; C17 on C18 equatorial; C5 on C6 equatorial; N7 on C6 axial; C19 on C18 equatorial", "energy_above_the_lowest_kj_per_mol": 0.0}
{"conformer": "2", "shape": "C1-S2-C3-C4 169°; C5-C6-N7-C8 -60°; C6-N7-C8-C9 177°; S2 on C3 equatorial; N7 on C6 axial; C14 on C6 equatorial; C17 on C18 equatorial; C5 on C6 equatorial; N7 on C6 axial; C19 on C18 equatorial", "energy_above_the_lowest_kj_per_mol": 0.3}
{"conformer": "3", "shape": "C1-S2-C3-C4 -59°; C5-C6-N7-C8 -60°; C6-N7-C8-C9 179°; S2 on C3 equatorial; N7 on C6 axial; C14 on C6 equatorial; C17 on C18 equatorial; C5 on C6 equatorial; N7 on C6 axial; C19 on C18 equatorial", "energy_above_the_lowest_kj_per_mol": 2.2}
{"conformer": "4", "shape": "C1-S2-C3-C4 65°; C5-C6-N7-C8 -60°; C6-N7-C8-C9 -4°; S2 on C3 equatorial; N7 on C6 axial; C14 on C6 equatorial; C17 on C18 equatorial; C5 on C6 equatorial; N7 on C6 axial; C19 on C18 equatorial", "energy_above_the_lowest_kj_per_mol": 7.0}

**CS[C@H]1CC[C@]2(Nc3cnncn3)CCNC[C@@H]2C1**

{"conformer": "1", "shape": "C1-S2-C3-C4 66°; C5-C6-N7-C8 -180°; C6-N7-C8-C9 -178°", "energy_above_the_lowest_kj_per_mol": 0.0}
{"conformer": "2", "shape": "C1-S2-C3-C4 -68°; C5-C6-N7-C8 -179°; C6-N7-C8-C9 180°", "energy_above_the_lowest_kj_per_mol": 2.3}
{"conformer": "3", "shape": "C1-S2-C3-C4 68°; C5-C6-N7-C8 -58°; C6-N7-C8-C9 176°", "energy_above_the_lowest_kj_per_mol": 3.6}
{"conformer": "4", "shape": "C1-S2-C3-C4 170°; C5-C6-N7-C8 -177°; C6-N7-C8-C9 178°", "energy_above_the_lowest_kj_per_mol": 5.4}
{"conformer": "5", "shape": "C1-S2-C3-C4 170°; C5-C6-N7-C8 -60°; C6-N7-C8-C9 -12°", "energy_above_the_lowest_kj_per_mol": 8.1}

**CS[C@H]1CC[C@@]2(Nc3cnncn3)CCNC[C@@H]2C1**

{"conformer": "1", "shape": "C1-S2-C3-C4 71°; C5-C6-N7-C8 62°; C6-N7-C8-C9 178°; S2 on C3 axial; N7 on C6 axial; C14 on C6 equatorial; C17 on C18 equatorial; C5 on C6 equatorial; N7 on C6 axial; C19 on C18 equatorial", "energy_above_the_lowest_kj_per_mol": 0.0}
{"conformer": "2", "shape": "C1-S2-C3-C4 70°; C5-C6-N7-C8 65°; C6-N7-C8-C9 -4°; S2 on C3 axial; N7 on C6 axial; C14 on C6 equatorial; C17 on C18 equatorial; C5 on C6 equatorial; N7 on C6 axial; C19 on C18 equatorial", "energy_above_the_lowest_kj_per_mol": 4.8}
{"conformer": "3", "shape": "C1-S2-C3-C4 68°; C5-C6-N7-C8 60°; C6-N7-C8-C9 2°; S2 on C3 axial; N7 on C6 axial; C14 on C6 equatorial; C17 on C18 equatorial; C5 on C6 equatorial; N7 on C6 axial; C19 on C18 equatorial", "energy_above_the_lowest_kj_per_mol": 7.6}
{"conformer": "4", "shape": "C1-S2-C3-C4 166°; C5-C6-N7-C8 60°; C6-N7-C8-C9 163°; hydrogen bond N7-H···N16 2.26 Å", "energy_above_the_lowest_kj_per_mol": 20.4}
{"conformer": "5", "shape": "C1-S2-C3-C4 73°; C5-C6-N7-C8 62°; C6-N7-C8-C9 -179°", "energy_above_the_lowest_kj_per_mol": 23.7}

**CN(Cc1nc(C(C)(C)C)c(N)nc1O)C1CCCC1**

{"conformer": "1", "shape": "C1-N2-C3-C4 -155°; N2-C3-C4-N5 -145°; N5-C6-C7-C8 4°; C6-C11-N12-H35 -32°; N13-C14-O15-H37 167°; hydrogen bond O15-H···N2 1.80 Å", "energy_above_the_lowest_kj_per_mol": 0.0}
{"conformer": "2", "shape": "C1-N2-C3-C4 -154°; N2-C3-C4-N5 -145°; N5-C6-C7-C8 118°; C6-C11-N12-H35 30°; N13-C14-O15-H37 167°; hydrogen bond O15-H···N2 1.79 Å", "energy_above_the_lowest_kj_per_mol": 0.4}
{"conformer": "3", "shape": "C1-N2-C3-C4 165°; N2-C3-C4-N5 142°; N5-C6-C7-C8 115°; C6-C11-N12-H35 32°; N13-C14-O15-H37 -167°; hydrogen bond O15-H···N2 1.80 Å", "energy_above_the_lowest_kj_per_mol": 2.9}
{"conformer": "4", "shape": "C1-N2-C3-C4 148°; N2-C3-C4-N5 144°; N5-C6-C7-C8 -4°; C6-C11-N12-H35 167°; N13-C14-O15-H37 -164°; hydrogen bond O15-H···N2 1.79 Å", "energy_above_the_lowest_kj_per_mol": 4.1}
{"conformer": "5", "shape": "C1-N2-C3-C4 -68°; N2-C3-C4-N5 -76°; N5-C6-C7-C8 -3°; C6-C11-N12-H35 165°; N13-C14-O15-H37 -1°", "energy_above_the_lowest_kj_per_mol": 19.5}

**CC(C)(C)[C@H](CCO)c1ccc2cncc(NO)c2c1**

{"conformer": "1", "shape": "C1-C2-C5-C6 -59°; C2-C5-C6-C7 173°; C5-C6-C7-O8 -60°; C6-C7-O8-H35 -180°; C2-C5-C9-C10 77°", "energy_above_the_lowest_kj_per_mol": 0.0}
{"conformer": "2", "shape": "C1-C2-C5-C6 179°; C2-C5-C6-C7 170°; C5-C6-C7-O8 -177°; C6-C7-O8-H35 -175°; C2-C5-C9-C10 -100°", "energy_above_the_lowest_kj_per_mol": 3.5}
{"conformer": "3", "shape": "C1-C2-C5-C6 -179°; C2-C5-C6-C7 170°; C5-C6-C7-O8 179°; C6-C7-O8-H35 61°; C2-C5-C9-C10 79°", "energy_above_the_lowest_kj_per_mol": 4.7}
{"conformer": "4", "shape": "C1-C2-C5-C6 -60°; C2-C5-C6-C7 172°; C5-C6-C7-O8 -59°; C6-C7-O8-H35 177°; C2-C5-C9-C10 -101°", "energy_above_the_lowest_kj_per_mol": 6.2}
{"conformer": "5", "shape": "C1-C2-C5-C6 65°; C2-C5-C6-C7 -177°; C5-C6-C7-O8 109°; C6-C7-O8-H35 -180°; C2-C5-C9-C10 -93°", "energy_above_the_lowest_kj_per_mol": 9.2}

**CS(=O)(=O)/C=C/OCC(F)F**

{"conformer": "1", "shape": "C1-S2-C5-C6 111°; C5-C6-O7-C8 0°; C6-O7-C8-C9 177°; O7-C8-C9-F10 174°", "energy_above_the_lowest_kj_per_mol": 0.0}
{"conformer": "2", "shape": "C1-S2-C5-C6 -111°; C5-C6-O7-C8 5°; C6-O7-C8-C9 -94°; O7-C8-C9-F10 -173°", "energy_above_the_lowest_kj_per_mol": 4.2}
{"conformer": "3", "shape": "C1-S2-C5-C6 -110°; C5-C6-O7-C8 -173°; C6-O7-C8-C9 92°; O7-C8-C9-F10 177°", "energy_above_the_lowest_kj_per_mol": 4.6}
{"conformer": "4", "shape": "C1-S2-C5-C6 -112°; C5-C6-O7-C8 175°; C6-O7-C8-C9 -89°; O7-C8-C9-F10 -175°", "energy_above_the_lowest_kj_per_mol": 6.3}